Reaction enthalpies from bond strengths (computed, gas phase, 298.15 K, bond dissociation enthalpies in kJ/mol, machine-learned potential, ±2 kJ/mol)

N#Cc1ccc(C=CC(=O)O)cc1 + C -> Cc1ccc(C#N)cc1 + C=CC(=O)O: ΔH 29 kJ/mol
  broken: C-C in N#Cc1ccc(C=CC(=O)O)cc1 496, C-H in C 438
  formed: C-C in Cc1ccc(C#N)cc1 436, C-H in C=CC(=O)O 469

CCc1cnc(Cl)nc1 + O -> OCCc1cnc(Cl)nc1 + [H][H]: ΔH 90 kJ/mol
  broken: C-H in CCc1cnc(Cl)nc1 427, O-H in O 496
  formed: C-O in OCCc1cnc(Cl)nc1 398, H-H in [H][H] 435